# Enthalpies of isomers of C9H12O4, calculated (gas phase, 298.15 K, from a machine-learned potential, ±0.2 kcal/mol)

| isomer | relative enthalpy (kcal/mol) |
| --- | --- |
| CC(=O)C[C@@H](O)/C=C/C(=O)C(C)=O | 0.0 |
| CC(=O)C[C@@H](O)/C=C\C(=O)C(C)=O | 0.6 |